Calculated geometry of CP(C)/C(=N/O)c1c([N+](=O)[O-])cc([Si](C)(C)C)nc1[N+](=O)[O-], C11H17N4O5PSi (isolated molecules, Å, at the energy minimum)

39
CP(C)/C(=N/O)c1c([N+](=O)[O-])cc([Si](C)(C)C)nc1[N+](=O)[O-]
C -3.258 2.638 0.362
P -2.443 2.509 -1.278
C -3.895 2.629 -2.378
C -2.149 0.694 -1.325
N -2.984 -0.073 -1.914
O -2.550 -1.406 -1.909
C -0.883 0.199 -0.723
C 0.373 0.608 -1.161
N 0.506 1.462 -2.352
O -0.279 1.269 -3.266
O 1.415 2.275 -2.347
C 1.544 0.196 -0.546
C 1.466 -0.694 0.522
Si 2.955 -1.404 1.454
C 2.716 -1.004 3.255
C 2.947 -3.241 1.163
C 4.495 -0.606 0.771
N 0.262 -1.136 0.949
C -0.817 -0.691 0.355
N -2.075 -1.214 0.939
O -2.133 -2.404 1.162
O -2.950 -0.388 1.165
H -4.112 1.968 0.444
H -2.549 2.404 1.154
H -3.583 3.670 0.488
H -3.595 2.410 -3.401
H -4.256 3.657 -2.334
H -4.690 1.948 -2.083
H -3.270 -1.863 -2.352
H 2.492 0.559 -0.915
H 2.691 0.073 3.423
H 3.525 -1.421 3.856
H 1.775 -1.425 3.612
H 1.993 -3.668 1.472
H 3.096 -3.474 0.108
H 3.740 -3.730 1.731
H 4.623 -0.819 -0.291
H 4.479 0.477 0.902
H 5.377 -0.986 1.289

Rotational constants (GHz): 0.384, 0.169, 0.141